## Vibrations (computed, gas phase, harmonic)

### C#C[C@@H]1[C@@H]2N[C@H]3SCC[C@@H](C(F)F)[C@]3(C(C)(C)C)[C@@H]2CC[C@H]1OC, C19H29F2NOS

Vibrational wavenumbers, cm⁻¹: 42, 55, 63, 67, 92, 113, 123, 140, 150, 160, 169, 189, 190, 220, 231, 236, 243, 261, 281, 288, 293, 303, 329, 333, 344, 357, 374, 384, 392, 414, 419, 435, 441, 461, 472, 504, 511, 542, 556, 570, 597, 627, 637, 651, 658, 680, 714, 728, 769, 822, 837, 860, 874, 904, 915, 922, 938, 946, 950, 960, 985, 1001, 1019, 1028, 1045, 1055, 1062, 1066, 1077, 1085, 1092, 1098, 1119, 1133, 1146, 1151, 1165, 1176, 1185, 1187, 1198, 1205, 1229, 1231, 1237, 1237, 1251, 1252, 1287, 1289, 1315, 1318, 1328, 1334, 1351, 1352, 1360, 1372, 1380, 1386, 1389, 1390, 1400, 1402, 1407, 1412, 1427, 1442, 1446, 1454, 1472, 1482, 1492, 1495, 1497, 1501, 1503, 1506, 1516, 1517, 1522, 1532, 1544, 2172, 2994, 3001, 3003, 3018, 3031, 3038, 3038, 3044, 3046, 3052, 3056, 3057, 3061, 3064, 3087, 3103, 3108, 3110, 3115, 3120, 3121, 3127, 3131, 3139, 3152, 3162, 3167, 3464, 3571
Zero-point energy: 1206.0 kJ/mol
Entropy at 298.15 K (vibrations below 60 cm^-1 counted as 60): 662.5 J/(mol K)
Rotational constants (GHz): 0.334, 0.169, 0.148

### C#C[C@@H]1[C@@H]2N[C@H]3SCC[C@@H](C(F)F)[C@]3(C(C)(C)C)[C@H]2CC[C@H]1OC, C19H29F2NOS

Vibrational wavenumbers, cm⁻¹: 31, 47, 60, 68, 86, 105, 122, 147, 155, 160, 172, 184, 202, 213, 231, 238, 265, 273, 280, 289, 301, 314, 325, 340, 348, 367, 378, 387, 399, 414, 422, 434, 447, 452, 488, 495, 516, 539, 547, 572, 593, 616, 645, 649, 653, 675, 706, 729, 801, 838, 849, 873, 887, 900, 919, 931, 946, 956, 959, 967, 978, 997, 1015, 1026, 1032, 1056, 1061, 1075, 1089, 1098, 1110, 1115, 1122, 1129, 1133, 1152, 1156, 1173, 1183, 1184, 1187, 1212, 1227, 1238, 1238, 1247, 1253, 1258, 1278, 1279, 1312, 1331, 1335, 1338, 1349, 1354, 1365, 1371, 1381, 1383, 1393, 1397, 1400, 1404, 1407, 1409, 1424, 1437, 1445, 1462, 1471, 1483, 1484, 1492, 1501, 1504, 1507, 1513, 1514, 1521, 1525, 1530, 1544, 2161, 2940, 2980, 2997, 3005, 3008, 3033, 3037, 3040, 3042, 3046, 3051, 3061, 3067, 3090, 3094, 3100, 3106, 3107, 3116, 3118, 3135, 3141, 3141, 3145, 3154, 3159, 3174, 3457, 3515
Zero-point energy: 1206.5 kJ/mol
Entropy at 298.15 K (vibrations below 60 cm^-1 counted as 60): 660.9 J/(mol K)
Rotational constants (GHz): 0.321, 0.176, 0.162

### CO[C@@H]1CCC[C@H](C(C)C)C1, C10H20O

Vibrational wavenumbers, cm⁻¹: 45, 63, 115, 125, 150, 220, 234, 247, 257, 270, 297, 357, 382, 420, 456, 465, 493, 522, 574, 793, 836, 865, 890, 915, 931, 944, 955, 974, 994, 1044, 1048, 1073, 1089, 1115, 1135, 1154, 1181, 1189, 1194, 1214, 1227, 1248, 1276, 1292, 1304, 1323, 1346, 1353, 1368, 1380, 1388, 1401, 1402, 1407, 1416, 1425, 1480, 1487, 1490, 1494, 1498, 1502, 1504, 1510, 1514, 1518, 1520, 2952, 2979, 2997, 3008, 3021, 3022, 3029, 3032, 3035, 3038, 3056, 3069, 3080, 3089, 3094, 3104, 3105, 3108, 3117, 3134
Zero-point energy: 755.8 kJ/mol
Entropy at 298.15 K (vibrations below 60 cm^-1 counted as 60): 454.4 J/(mol K)
Rotational constants (GHz): 1.449, 0.734, 0.557